## Calculated electron affinities of radicals (isolated molecules, 298.15 K, from a machine-learned potential, ±0.5 kcal/mol)

{"radical": "[CH2]C(=O)OCC(=NCC)OC", "anion": "[CH2-]C(=O)OCC(=NCC)OC", "electron_affinity_kcal_per_mol": 47.8}
{"radical": "CCN=C([CH]C#N)OC", "anion": "CCN=C([CH-]C#N)OC", "electron_affinity_kcal_per_mol": 56.3}